Computed proton affinities (gas phase, 298.15 K, ±0.03 eV)

CC(=O)NCC=Cc1cccc(N)c1

ion formed	atom	proton affinity (eV)
CC(=O)NCC=Cc1cccc([NH3+])c1	N	9.854
CC(=[OH+])NCC=Cc1cccc(N)c1	O	9.554

CC(=O)NCC=Cc1cccc(O)c1

ion formed	atom	proton affinity (eV)
CC(=[OH+])NCC=Cc1cccc(O)c1	O	9.383

CC(=O)NCC=Cc1cccc(OC(C)=O)c1

ion formed	atom	proton affinity (eV)
CC(=O)Oc1cccc(C=CCNC(C)=[OH+])c1	O	9.834

CC(=O)NCC=Cc1cccc(S)c1

ion formed	atom	proton affinity (eV)
CC(=[OH+])NCC=Cc1cccc(S)c1	O	9.425
CC(=O)NCC=Cc1cccc([SH2+])c1	S	8.296

CC(=O)Nc1cccc(C=CCBr)c1

ion formed	atom	proton affinity (eV)
CC(=[OH+])Nc1cccc(C=CCBr)c1	O	9.168

CC(=O)Nc1cccc(C=CCC#N)c1

ion formed	atom	proton affinity (eV)
CC(=[OH+])Nc1cccc(C=CCC#N)c1	O	9.718
CC(=O)Nc1cccc(C=CCC#[NH+])c1	N	8.382

CC(=O)Nc1cccc(C=CCC(=O)O)c1

ion formed	atom	proton affinity (eV)
CC(=[OH+])Nc1cccc(C=CCC(=O)O)c1	O	9.571
CC(=O)Nc1cccc(C=CCC(=O)[OH2+])c1	O	8.193

CC(=O)Nc1cccc(C=CCC(C)(C)C)c1

ion formed	atom	proton affinity (eV)
CC(=[OH+])Nc1cccc(C=CCC(C)(C)C)c1	O	9.414